Computed reaction enthalpies from bond strengths (isolated molecules, 298.15 K, bond dissociation enthalpies in kcal/mol, from a machine-learned potential, ±0.6 kcal/mol)

O=C(O)CNC(=O)Cc1ccccc1 + hydrogen ([H][H]) -> O=CCc1ccccc1 + glycine (NCC(=O)O): ΔH 11.9 kcal/mol
  broken: C-N in O=C(O)CNC(=O)Cc1ccccc1 98.1, H-H in hydrogen ([H][H]) 104.1
  formed: C-H in O=CCc1ccccc1 89.4, N-H in glycine (NCC(=O)O) 100.9

FC(F)(F)c1cncc(Cc2ccccc2)c1 + ammonia (N) -> NC(F)(F)F + 3-benzylpyridine (c1ccc(Cc2cccnc2)cc1): ΔH -0.3 kcal/mol
  broken: C-C in FC(F)(F)c1cncc(Cc2ccccc2)c1 109.7, N-H in ammonia (N) 107.2
  formed: C-N in NC(F)(F)F 104.3, C-H in 3-benzylpyridine (c1ccc(Cc2cccnc2)cc1) 112.9